Computed bonds broken and formed (gas phase, 298.15 K, bond dissociation enthalpies in kcal/mol, ±0.5 kcal/mol)

CCCNC(=O)CO + N -> NCNC(=O)CO + CC
Broken: C-C in CCCNC(=O)CO 83.3, N-H in N 107.2
Formed: C-N in NCNC(=O)CO 83.3, C-H in CC 101.0
ΔH = 190.5 - 184.3 = 6.2 kcal/mol

CSc1ccncn1 + ClCl -> Cl + CSc1ncncc1Cl
Broken: H-C in CSc1ccncn1 114.5, Cl-Cl in ClCl 57.8
Formed: H-Cl in Cl 103.0, C-Cl in CSc1ncncc1Cl 97.1
ΔH = 172.3 - 200.1 = -27.8 kcal/mol

CSCC=NCN(C)C + O -> CN(C)CO + CSCC=N
Broken: C-N in CSCC=NCN(C)C 69.3, O-H in O 118.6
Formed: C-O in CN(C)CO 90.2, N-H in CSCC=N 90.3
ΔH = 187.9 - 180.5 = 7.4 kcal/mol